Enthalpies of homolysis of C#CC1CCCC1C=C (computed, isolated molecules, 298.15 K, ±2 kJ/mol)

| bond | radicals formed | enthalpy of homolysis (kJ/mol) |
| --- | --- | --- |
| C-H | C#CC1CCC[C]1C=C + [H] | 346.4 |
| C-H | C#C[C]1CCCC1C=C + [H] | 356.4 |
| C-H | C#CC1C[CH]CC1C=C + [H] | 404.9 |
| C-H | C#CC1[CH]CCC1C=C + [H] | 407.7 |
| C-H | C#CC1CC[CH]C1C=C + [H] | 407.8 |
| C-C | C#CC1[CH]CCC1 + [CH]=C | 413.6 |
| C-H | C#CC1CCCC1[C]=C + [H] | 452.6 |
| C-H | [CH]=CC1CCCC1C#C + [H] | 465.6 |
| C-C | [C]#C + C=CC1[CH]CCC1 | 511.1 |
| C-H | [C]#CC1CCCC1C=C + [H] | 557.1 |